Heats of reaction (computed, gas phase, 298.15 K, machine-learned potential, ±4 kJ/mol):

{"reaction": "CC(C)(C)c1cccc2cc(Br)[nH]c12 + O[N+](=O)[O-] (nitric acid) -> CC(C)(C)c1c([N+](=O)[O-])ccc2cc(Br)[nH]c12 + O (water)", "delta_h_kj_per_mol": -92, "gibbs_energy_of_reaction_kj_per_mol": -86}
{"reaction": "CC(C)(C)c1cccc2cc(Br)[nH]c12 + O[N+](=O)[O-] (nitric acid) -> CC(C)(C)c1ccc([N+](=O)[O-])c2cc(Br)[nH]c12 + O (water)", "delta_h_kj_per_mol": -131, "gibbs_energy_of_reaction_kj_per_mol": -124}
{"reaction": "CC(C)(C)c1cccc2cc(Br)[nH]c12 + ClCl (chlorine) -> CC(C)(C)c1cc(Cl)cc2cc(Br)[nH]c12 + Cl (hydrogen chloride)", "delta_h_kj_per_mol": -124, "gibbs_energy_of_reaction_kj_per_mol": -122}
{"reaction": "CC(C)(C)c1cccc2cc(Br)[nH]c12 + Cl (hydrogen chloride) -> CC(C)(C)c1cccc2cc(Cl)[nH]c12 + Br (hydrogen bromide)", "delta_h_kj_per_mol": 5, "gibbs_energy_of_reaction_kj_per_mol": 5}
{"reaction": "CC(C)(C)c1cccc2cc(CO)[nH]c12 + ClCl (chlorine) -> CC(C)(C)c1cc(Cl)cc2cc(CO)[nH]c12 + Cl (hydrogen chloride)", "delta_h_kj_per_mol": -125, "gibbs_energy_of_reaction_kj_per_mol": -123}
{"reaction": "CC(C)(C)c1cccc2cc(CO)[nH]c12 + ClCl (chlorine) -> CC(C)(CCl)c1cccc2cc(CO)[nH]c12 + Cl (hydrogen chloride)", "delta_h_kj_per_mol": -119, "gibbs_energy_of_reaction_kj_per_mol": -116}
{"reaction": "CC(C)(C)c1cccc2cc(CO)[nH]c12 + C (methane) -> CC (ethane) + CC(C)c1cccc2cc(CO)[nH]c12", "delta_h_kj_per_mol": 14, "gibbs_energy_of_reaction_kj_per_mol": 7}
{"reaction": "CC(C)(C)c1cccc2cc(CO)[nH]c12 -> CC(C)(C)c1cccc2cc(C=O)[nH]c12 + [H][H] (hydrogen)", "delta_h_kj_per_mol": 51, "gibbs_energy_of_reaction_kj_per_mol": 17}
{"reaction": "CC(C)(C)c1cccc2cc(N)[nH]c12 + ClCl (chlorine) -> CC(C)(C)c1c(Cl)ccc2cc(N)[nH]c12 + Cl (hydrogen chloride)", "delta_h_kj_per_mol": -97, "gibbs_energy_of_reaction_kj_per_mol": -94}
{"reaction": "CC(C)(C)c1cccc2cc(N)[nH]c12 + C (methane) -> CC(C)C (isobutane) + Cc1cccc2cc(N)[nH]c12", "delta_h_kj_per_mol": 6, "gibbs_energy_of_reaction_kj_per_mol": -5}
{"reaction": "CC(C)(C)c1cccc2cc(N)[nH]c12 + O[N+](=O)[O-] (nitric acid) -> CC(C)(C)c1ccc([N+](=O)[O-])c2cc(N)[nH]c12 + O (water)", "delta_h_kj_per_mol": -138, "gibbs_energy_of_reaction_kj_per_mol": -132}
{"reaction": "CC(C)(C)c1cccc2cc(N)[nH]c12 + O[N+](=O)[O-] (nitric acid) -> CC(C)(C)c1cc([N+](=O)[O-])cc2cc(N)[nH]c12 + O (water)", "delta_h_kj_per_mol": -141, "gibbs_energy_of_reaction_kj_per_mol": -135}